# Tautomers (computed, gas phase, 298.15 K, machine-learned potential, ±1.2 kJ/mol)

tautomer A: tautomer B | ΔH (A to B) (kJ/mol) | ΔG (A to B) (kJ/mol) | B at equilibrium (%)
OC#CC=CF: O=C=CC=CF | -131.7 | -127.3 | >99
O=C=CCC=O: O=C=CC=CO | 18.6 | 19.0 | <1
O=CCC#CO: O=C=CC=CO | -107.0 | -102.4 | >99
OC#CC=COC(F)(F)F: O=C=CC=COC(F)(F)F | -134.2 | -127.3 | >99
OC#CC=COc1ccccc1: O=C=CC=COc1ccccc1 | -134.0 | -128.6 | >99
O=C=CCC=S: O=C=CC=CS | -24.9 | -25.0 | >99
OC#CCC=S: O=C=CC=CS | -151.7 | -148.8 | >99
OC#CC=CS: O=C=CC=CS | -123.7 | -120.1 | >99
[O-][N+](O)=C=CC#CO: O=C=CC=C[N+](=O)[O-] | -304.6 | -295.6 | >99
O=C=CC=C=[N+]([O-])O: O=C=CC=C[N+](=O)[O-] | -172.5 | -166.3 | >99
O=[N+]([O-])C=CC#CO: O=C=CC=C[N+](=O)[O-] | -135.7 | -131.1 | >99